Conformers, computed (isolated molecules, atoms numbered as in the SMILES, hydrogens last, machine-learned potential, ±0.004 eV):

C=CCC[C@H](N)c1ccc(C(F)(F)F)cc1

{"conformer": "1", "shape": "C1-C2-C3-C4 -127°; C2-C3-C4-C5 63°; C3-C4-C5-N6 -179°; C4-C5-N6-H25 176°; C4-C5-C7-C8 -106°", "delta_e_ev": 0.000}
{"conformer": "2", "shape": "C1-C2-C3-C4 -122°; C2-C3-C4-C5 62°; C3-C4-C5-N6 -177°; C4-C5-N6-H25 -62°; C4-C5-C7-C8 61°", "delta_e_ev": 0.032}
{"conformer": "3", "shape": "C1-C2-C3-C4 118°; C2-C3-C4-C5 -177°; C3-C4-C5-N6 -63°; C4-C5-N6-H25 64°; C4-C5-C7-C8 -96°", "delta_e_ev": 0.041}
{"conformer": "4", "shape": "C1-C2-C3-C4 -116°; C2-C3-C4-C5 -174°; C3-C4-C5-N6 -63°; C4-C5-N6-H25 64°; C4-C5-C7-C8 -97°", "delta_e_ev": 0.041}
{"conformer": "5", "shape": "C1-C2-C3-C4 118°; C2-C3-C4-C5 -177°; C3-C4-C5-N6 -63°; C4-C5-N6-H25 64°; C4-C5-C7-C8 -96°", "delta_e_ev": 0.042}

COC(=O)/C(CN)=N/O

{"conformer": "1", "shape": "C1-O2-C3-O4 1°; O2-C3-C5-C6 -168°; C3-C5-C6-N7 -95°; C5-C6-N7-H15 61°; C5-N8-O9-H17 180°", "delta_e_ev": 0.000}
{"conformer": "2", "shape": "C1-O2-C3-O4 1°; O2-C3-C5-C6 -164°; C3-C5-C6-N7 51°; C5-C6-N7-H15 -75°; C5-N8-O9-H17 179°", "delta_e_ev": 0.029}
{"conformer": "3", "shape": "C1-O2-C3-O4 -1°; O2-C3-C5-C6 170°; C3-C5-C6-N7 -108°; C5-C6-N7-H15 -73°; C5-N8-O9-H17 178°", "delta_e_ev": 0.042}
{"conformer": "4", "shape": "C1-O2-C3-O4 0°; O2-C3-C5-C6 -177°; C3-C5-C6-N7 -137°; C5-C6-N7-H15 69°; C5-N8-O9-H17 -19°; hydrogen bond O9-H···N7 1.79 Å", "delta_e_ev": 0.054}
{"conformer": "5", "shape": "C1-O2-C3-O4 1°; O2-C3-C5-C6 33°; C3-C5-C6-N7 39°; C5-C6-N7-H15 -81°; C5-N8-O9-H17 179°", "delta_e_ev": 0.121}

COC(=O)/C(CN)=N\O

{"conformer": "1", "shape": "C1-O2-C3-O4 -3°; O2-C3-C5-C6 120°; C3-C5-C6-N7 -58°; C5-C6-N7-H15 -53°; C5-N8-O9-H17 -179°", "delta_e_ev": 0.000}
{"conformer": "2", "shape": "C1-O2-C3-O4 3°; O2-C3-C5-C6 -103°; C3-C5-C6-N7 -176°; C5-C6-N7-H15 -57°; C5-N8-O9-H17 179°", "delta_e_ev": 0.002}
{"conformer": "3", "shape": "C1-O2-C3-O4 -1°; O2-C3-C5-C6 136°; C3-C5-C6-N7 -46°; C5-C6-N7-H15 -161°; C5-N8-O9-H17 -179°", "delta_e_ev": 0.039}
{"conformer": "4", "shape": "C1-O2-C3-O4 3°; O2-C3-C5-C6 -112°; C3-C5-C6-N7 173°; C5-C6-N7-H15 43°; C5-N8-O9-H17 180°", "delta_e_ev": 0.072}
{"conformer": "5", "shape": "C1-O2-C3-O4 -3°; O2-C3-C5-C6 103°; C3-C5-C6-N7 167°; C5-C6-N7-H15 160°; C5-N8-O9-H17 -176°", "delta_e_ev": 0.081}

CO[C@H]1CN[C@]2(C(=O)c3nc(F)co3)[C@H](NN)CN[C@H]12

{"conformer": "1", "shape": "C1-O2-C3-C4 175°; N5-C6-C7-O8 130°; C6-C7-C9-N10 0°; C6-C15-N16-N17 165°; C15-N16-N17-H31 -87°; hydrogen bond N5-H···N10 2.26 Å", "delta_e_ev": 0.000}
{"conformer": "2", "shape": "C1-O2-C3-C4 70°; N5-C6-C7-O8 -6°; C6-C7-C9-N10 2°; C6-C15-N16-N17 178°; C15-N16-N17-H31 -85°", "delta_e_ev": 0.004}
{"conformer": "3", "shape": "C1-O2-C3-C4 168°; N5-C6-C7-O8 -1°; C6-C7-C9-N10 -1°; C6-C15-N16-N17 75°; C15-N16-N17-H31 38°", "delta_e_ev": 0.018}
{"conformer": "4", "shape": "C1-O2-C3-C4 175°; N5-C6-C7-O8 150°; C6-C7-C9-N10 13°; C6-C15-N16-N17 179°; C15-N16-N17-H31 89°; hydrogen bond N5-H···N10 2.08 Å", "delta_e_ev": 0.061}
{"conformer": "5", "shape": "C1-O2-C3-C4 175°; N5-C6-C7-O8 -109°; C6-C7-C9-N10 13°; C6-C15-N16-N17 -176°; C15-N16-N17-H31 -83°", "delta_e_ev": 0.068}

CO[C@H]1CN[C@@]2(C(=O)c3nc(F)co3)[C@H](NN)CN[C@@H]12

{"conformer": "1", "shape": "C1-O2-C3-C4 80°; N5-C6-C7-O8 -112°; C6-C7-C9-N10 6°; C6-C15-N16-N17 175°; C15-N16-N17-H31 -149°", "delta_e_ev": 0.000}
{"conformer": "2", "shape": "C1-O2-C3-C4 77°; N5-C6-C7-O8 12°; C6-C7-C9-N10 21°; C6-C15-N16-N17 81°; C15-N16-N17-H31 27°; hydrogen bond N5-H···O8 2.14 Å; hydrogen bond N19-H···N10 2.21 Å", "delta_e_ev": 0.051}
{"conformer": "3", "shape": "C1-O2-C3-C4 157°; N5-C6-C7-O8 -119°; C6-C7-C9-N10 -6°; C6-C15-N16-N17 -180°; C15-N16-N17-H31 -66°", "delta_e_ev": 0.120}
{"conformer": "4", "shape": "C1-O2-C3-C4 145°; N5-C6-C7-O8 -116°; C6-C7-C9-N10 -169°; C6-C15-N16-N17 175°; C15-N16-N17-H31 -151°", "delta_e_ev": 0.122}
{"conformer": "5", "shape": "C1-O2-C3-C4 81°; N5-C6-C7-O8 16°; C6-C7-C9-N10 21°; C6-C15-N16-N17 -179°; C15-N16-N17-H31 -83°; hydrogen bond N19-H···O2 2.05 Å", "delta_e_ev": 0.126}

CS(=O)(=O)CNS(=O)(=O)[C@H]1CN1

{"conformer": "1", "shape": "C1-S2-C5-N6 70°; S2-C5-N6-S7 -98°; C5-N6-S7-O8 129°; N6-S7-C10-C11 -154°", "delta_e_ev": 0.000}
{"conformer": "2", "shape": "C1-S2-C5-N6 -66°; S2-C5-N6-S7 145°; C5-N6-S7-O8 -174°; N6-S7-C10-C11 -153°", "delta_e_ev": 0.038}
{"conformer": "3", "shape": "C1-S2-C5-N6 173°; S2-C5-N6-S7 100°; C5-N6-S7-O8 158°; N6-S7-C10-C11 -155°", "delta_e_ev": 0.072}
{"conformer": "4", "shape": "C1-S2-C5-N6 68°; S2-C5-N6-S7 -172°; C5-N6-S7-O8 -23°; N6-S7-C10-C11 -157°", "delta_e_ev": 0.088}